Bond lengths and angles (computed, gas phase, atoms numbered as in the SMILES, hydrogens last):

**C=C(/C=C\C(=O)O)c1cccs1**

bond: length (Å)
- C1=C2: 1.344
- C2-C3: 1.474
- C3=C4: 1.340
- C4-C5: 1.482
- C5=O6: 1.205
- C5-O7: 1.344
- C2-C8: 1.467
- C8:C9: 1.372
- C9:C10: 1.420
- C10:C11: 1.366
- C11:S12: 1.712
- S12:C8: 1.722

angle: value (degrees)
- C1-C2-C3: 118.9
- C1-C2-C8: 121.9
- C3-C2-C8: 119.2
- C2-C3-C4: 128.4
- C3-C4-C5: 127.2
- C4-C5-O6: 123.6
- C4-C5-O7: 113.3
- O6-C5-O7: 123.1
- C2-C8-C9: 128.1
- C2-C8-S12: 121.2
- C9-C8-S12: 110.7
- C8-C9-C10: 113.0
- C9-C10-C11: 112.4
- C10-C11-S12: 111.6

**C[C@H](CC#N)c1ccncn1**

bond: length (Å)
- C1-C2: 1.525
- C2-C3: 1.536
- C3-C4: 1.463
- C4#N5: 1.156
- C2-C6: 1.507
- C6:C7: 1.388
- C7:C8: 1.387
- C8:N9: 1.334
- N9:C10: 1.333
- C10:N11: 1.331
- N11:C6: 1.338

angle: value (degrees)
- C1-C2-C3: 109.7
- C1-C2-C6: 110.8
- C3-C2-C6: 109.8
- C2-C3-C4: 111.7
- C3-C4-N5: 177.8
- C2-C6-C7: 122.5
- C2-C6-N11: 116.3
- C7-C6-N11: 121.1
- C6-C7-C8: 117.2
- C7-C8-N9: 122.5
- C8-N9-C10: 115.4
- N9-C10-N11: 127.2
- C10-N11-C6: 116.5

**C[C@H]1CC[C@H]2CNC[C@H](P(C)C)[C@@H]2C1**

bond: length (Å)
- C1-C2: 1.526
- C2-C3: 1.531
- C3-C4: 1.526
- C4-C5: 1.525
- C5-C6: 1.526
- C6-N7: 1.459
- N7-C8: 1.457
- C8-C9: 1.536
- C9-P10: 1.870
- P10-C11: 1.841
- P10-C12: 1.842
- C9-C13: 1.540
- C13-C14: 1.526
- C14-C2: 1.531
- C13-C5: 1.532

angle: value (degrees)
- C1-C2-C3: 112.2
- C1-C2-C14: 112.3
- C3-C2-C14: 109.6
- C2-C3-C4: 112.3
- C3-C4-C5: 111.8
- C4-C5-C6: 111.2
- C4-C5-C13: 110.5
- C6-C5-C13: 110.6
- C5-C6-N7: 114.6
- C6-N7-C8: 111.0
- N7-C8-C9: 114.4
- C8-C9-P10: 111.7
- C8-C9-C13: 107.7
- P10-C9-C13: 113.2

**C#CCCOc1ccccc1**

bond: length (Å)
- C1#C2: 1.205
- C2-C3: 1.460
- C3-C4: 1.518
- C4-O5: 1.415
- O5-C6: 1.362
- C6:C7: 1.391
- C7:C8: 1.395
- C8:C9: 1.386
- C9:C10: 1.394
- C10:C11: 1.384
- C11:C6: 1.396

angle: value (degrees)
- C1-C2-C3: 178.4
- C2-C3-C4: 111.1
- C3-C4-O5: 106.4
- C4-O5-C6: 117.3
- O5-C6-C7: 124.3
- O5-C6-C11: 115.6
- C7-C6-C11: 120.1
- C6-C7-C8: 119.2
- C7-C8-C9: 121.0
- C8-C9-C10: 119.2
- C9-C10-C11: 120.5
- C10-C11-C6: 119.9

**CSc1ccc(C#N)s1**

bond: length (Å)
- C1-S2: 1.810
- S2-C3: 1.748
- C3:C4: 1.373
- C4:C5: 1.413
- C5:C6: 1.374
- C6-C7: 1.419
- C7#N8: 1.159
- C6:S9: 1.719
- S9:C3: 1.720

angle: value (degrees)
- C1-S2-C3: 99.9
- S2-C3-C4: 127.6
- S2-C3-S9: 120.9
- C4-C3-S9: 111.5
- C3-C4-C5: 112.8
- C4-C5-C6: 112.2
- C5-C6-C7: 126.9
- C5-C6-S9: 111.9
- C7-C6-S9: 121.2
- C6-C7-N8: 179.7
- C6-S9-C3: 91.6

**CC[C@H]1C[C@@H]1C(N)=O**

bond: length (Å)
- C1-C2: 1.523
- C2-C3: 1.504
- C3-C4: 1.487
- C4-C5: 1.513
- C5-C6: 1.486
- C6-N7: 1.362
- C6=O8: 1.218
- C5-C3: 1.511

angle: value (degrees)
- C1-C2-C3: 112.2
- C2-C3-C4: 120.9
- C2-C3-C5: 118.5
- C4-C3-C5: 60.6
- C3-C4-C5: 60.5
- C4-C5-C6: 116.7
- C4-C5-C3: 58.9
- C6-C5-C3: 117.0
- C5-C6-N7: 115.3
- C5-C6-O8: 122.6
- N7-C6-O8: 122.1